Computed reaction enthalpies from bond strengths (gas phase, 298.15 K, bond dissociation enthalpies in kcal/mol, machine-learned potential, ±0.5 kcal/mol):

CCc1nc(CO)cs1 + bromine (BrBr) → OCc1csc(CCBr)n1 + hydrogen bromide (Br): ΔH -10.5 kcal/mol
  broken: C-H in CCc1nc(CO)cs1 102.3, Br-Br in bromine (BrBr) 46.0
  formed: C-Br in OCc1csc(CCBr)n1 71.6, H-Br in hydrogen bromide (Br) 87.2

Fc1ccc2c(F)c[nH]c2c1 + hydrogen chloride (Cl) → Fc1c[nH]c2cc(Cl)ccc12 + hydrogen fluoride (F): ΔH -4.0 kcal/mol
  broken: C-F in Fc1ccc2c(F)c[nH]c2c1 126.3, Cl-H in hydrogen chloride (Cl) 103.0
  formed: C-Cl in Fc1c[nH]c2cc(Cl)ccc12 97.0, F-H in hydrogen fluoride (F) 136.3

C=CS(=O)(=O)CCCF + chloromethane (CCl) → methane (C) + C=CS(=O)(=O)CCC(F)Cl: ΔH -6.6 kcal/mol
  broken: H-C in C=CS(=O)(=O)CCCF 100.0, C-Cl in chloromethane (CCl) 83.6
  formed: H-C in methane (C) 104.7, C-Cl in C=CS(=O)(=O)CCC(F)Cl 85.5